**Bond lengths and angles (calculated, isolated molecules, atoms numbered as in the SMILES, hydrogens last)**

CC(=O)NC[C@@H](C=O)c1ccc(N)cc1:

| bond | length (Å) |
| --- | --- |
| C1-C2 | 1.508 |
| C2=O3 | 1.221 |
| C2-N4 | 1.358 |
| N4-C5 | 1.446 |
| C5-C6 | 1.527 |
| C6-C7 | 1.508 |
| C7=O8 | 1.210 |
| C6-C9 | 1.510 |
| C9:C10 | 1.395 |
| C10:C11 | 1.388 |
| C11:C12 | 1.396 |
| C12-N13 | 1.395 |
| C12:C14 | 1.396 |
| C14:C15 | 1.387 |
| C15:C9 | 1.394 |

| angle | value (degrees) |
| --- | --- |
| C1-C2-O3 | 122.2 |
| C1-C2-N4 | 115.8 |
| O3-C2-N4 | 122.1 |
| C2-N4-C5 | 120.4 |
| N4-C5-C6 | 112.5 |
| C5-C6-C7 | 111.6 |
| C5-C6-C9 | 112.2 |
| C7-C6-C9 | 109.2 |
| C6-C7-O8 | 124.4 |
| C6-C9-C10 | 120.8 |
| C6-C9-C15 | 121.0 |
| C10-C9-C15 | 118.1 |
| C9-C10-C11 | 121.1 |
| C10-C11-C12 | 120.4 |

N[C@@](O)(CF)OC(F)(F)F:

| bond | length (Å) |
| --- | --- |
| N1-C2 | 1.431 |
| C2-O3 | 1.374 |
| C2-C4 | 1.523 |
| C4-F5 | 1.378 |
| C2-O6 | 1.442 |
| O6-C7 | 1.345 |
| C7-F8 | 1.335 |
| C7-F9 | 1.335 |
| C7-F10 | 1.323 |

| angle | value (degrees) |
| --- | --- |
| N1-C2-O3 | 109.7 |
| N1-C2-C4 | 116.1 |
| N1-C2-O6 | 109.7 |
| O3-C2-C4 | 107.1 |
| O3-C2-O6 | 112.4 |
| C4-C2-O6 | 101.7 |
| C2-C4-F5 | 108.2 |
| C2-O6-C7 | 120.2 |
| O6-C7-F8 | 112.5 |
| O6-C7-F9 | 113.4 |
| O6-C7-F10 | 107.8 |
| F8-C7-F9 | 107.2 |
| F8-C7-F10 | 107.5 |
| F9-C7-F10 | 108.1 |

CS[C@@H](O)CC(F)(F)F:

| bond | length (Å) |
| --- | --- |
| C1-S2 | 1.801 |
| S2-C3 | 1.812 |
| C3-O4 | 1.405 |
| C3-C5 | 1.524 |
| C5-C6 | 1.509 |
| C6-F7 | 1.334 |
| C6-F8 | 1.338 |
| C6-F9 | 1.341 |

| angle | value (degrees) |
| --- | --- |
| C1-S2-C3 | 98.4 |
| S2-C3-O4 | 112.8 |
| S2-C3-C5 | 106.9 |
| O4-C3-C5 | 113.5 |
| C3-C5-C6 | 113.6 |
| C5-C6-F7 | 112.9 |
| C5-C6-F8 | 111.9 |
| C5-C6-F9 | 110.2 |
| F7-C6-F8 | 107.5 |
| F7-C6-F9 | 106.9 |
| F8-C6-F9 | 107.1 |

c1ccc(C(c2ccccc2)c2ccco2)cc1:

| bond | length (Å) |
| --- | --- |
| C1:C2 | 1.392 |
| C2:C3 | 1.388 |
| C3:C4 | 1.395 |
| C4-C5 | 1.519 |
| C5-C6 | 1.518 |
| C6:C7 | 1.394 |
| C7:C8 | 1.390 |
| C8:C9 | 1.391 |
| C9:C10 | 1.391 |
| C10:C11 | 1.391 |
| C5-C12 | 1.493 |
| C12:C13 | 1.357 |
| C13:C14 | 1.434 |
| C14:C15 | 1.354 |
| C15:O16 | 1.361 |
| C4:C17 | 1.392 |
| C17:C18 | 1.393 |
| C18:C1 | 1.389 |
| C11:C6 | 1.394 |
| O16:C12 | 1.364 |

| angle | value (degrees) |
| --- | --- |
| C2-C1-C18 | 119.6 |
| C1-C2-C3 | 120.0 |
| C2-C3-C4 | 120.7 |
| C3-C4-C5 | 118.8 |
| C3-C4-C17 | 118.9 |
| C5-C4-C17 | 122.2 |
| C4-C5-C6 | 112.0 |
| C4-C5-C12 | 112.8 |
| C6-C5-C12 | 109.5 |
| C5-C6-C7 | 119.8 |
| C5-C6-C11 | 121.2 |
| C7-C6-C11 | 119.0 |
| C6-C7-C8 | 120.7 |
| C7-C8-C9 | 120.0 |

CC(=O)C/C=N/CC1CC1:

| bond | length (Å) |
| --- | --- |
| C1-C2 | 1.503 |
| C2=O3 | 1.210 |
| C2-C4 | 1.523 |
| C4-C5 | 1.501 |
| C5=N6 | 1.267 |
| N6-C7 | 1.454 |
| C7-C8 | 1.504 |
| C8-C9 | 1.500 |
| C9-C10 | 1.506 |
| C10-C8 | 1.500 |

| angle | value (degrees) |
| --- | --- |
| C1-C2-O3 | 122.9 |
| C1-C2-C4 | 115.9 |
| O3-C2-C4 | 121.2 |
| C2-C4-C5 | 107.9 |
| C4-C5-N6 | 121.4 |
| C5-N6-C7 | 117.0 |
| N6-C7-C8 | 109.7 |
| C7-C8-C9 | 119.0 |
| C7-C8-C10 | 118.4 |
| C9-C8-C10 | 60.3 |
| C8-C9-C10 | 59.9 |
| C9-C10-C8 | 59.9 |